**Calculated proton affinities of CC(=O)Oc1coc(C2CC2)n1 (isolated molecules, 298.15 K, machine-learned potential, ±0.02 eV)**

ion formed                 atom  proton affinity (eV)
CC(=O)Oc1coc(C2CC2)[nH+]1  N     9.539
CC(=[OH+])Oc1coc(C2CC2)n1  O     9.018